# Calculated effects of one substituent (gas phase, 298.15 K, ±0.6 kcal/mol)

## Bond dissociation enthalpy

substituent,molecule,product,bond dissociation enthalpy (kcal/mol)
4-(trifluoromethyl)phenyl,C=CCCC(O)c1ccc(C(F)(F)F)cc1,C=CCC[CH]c1ccc(C(F)(F)F)cc1 + [OH],84.4
4-aminophenyl,C=CCCC(O)c1ccc(N)cc1,C=CCC[CH]c1ccc(N)cc1 + [OH],84.5
trimethylsilyl,C=CCCC(O)[Si](C)(C)C,C=CCC[CH][Si](C)(C)C + [OH],88.7
H,C=CCCCO,[CH2]CCC=C + [OH],94.7
amino,C=CCCC(N)O,C=CCC[CH]N + [OH],94.7
bromo,C=CCCC(O)Br,C=CCC[CH]Br + [OH],97.1
methoxy,C=CCCC(O)OC,C=CCC[CH]OC + [OH],99.7
hydroxy,C=CCCC(O)O,C=CCC[CH]O + [OH],99.8

## Deprotonation enthalpy

substituent,molecule,product,deprotonation enthalpy (kcal/mol)
methylsulfonyl,CS(=O)(=O)C(=O)CCC(=O)CC#N,CS(=O)(=O)C(=O)[CH-]CC(=O)CC#N,326.0
trifluoromethoxy,N#CCC(=O)CCC(=O)OC(F)(F)F,N#CCC(=O)C[CH-]C(=O)OC(F)(F)F,336.2
chloromethyl,N#CCC(=O)CCC(=O)CCl,N#CCC(=O)C[CH-]C(=O)CCl,338.4
4-chlorophenyl,N#CCC(=O)CCC(=O)c1ccc(Cl)cc1,N#CCC(=O)C[CH-]C(=O)c1ccc(Cl)cc1,338.8
H,N#CCC(=O)CCC=O,N#CCC(=O)C[CH-]C=O,344.4
dimethylamino,CN(C)C(=O)CCC(=O)CC#N,CN(C)C(=O)[CH-]CC(=O)CC#N,356.5

substituent,molecule,product,deprotonation enthalpy (kcal/mol)
carbamoyl,NC(=O)CNCCc1ccccc1,NC(=O)C[N-]CCc1ccccc1,373.2
formyl,O=CCNCCc1ccccc1,O=CC[N-]CCc1ccccc1,373.3
acetamido,CC(=O)NCNCCc1ccccc1,CC(=O)NC[N-]CCc1ccccc1,374.6
acetyl,CC(=O)CNCCc1ccccc1,CC(=O)C[N-]CCc1ccccc1,374.9
hydroxymethyl,OCCNCCc1ccccc1,OCC[N-]CCc1ccccc1,375.2
methoxy,COCNCCc1ccccc1,COC[N-]CCc1ccccc1,377.0
isopropyl,CC(C)CNCCc1ccccc1,CC(C)C[N-]CCc1ccccc1,383.1
methyl,CCNCCc1ccccc1,CC[N-]CCc1ccccc1,384.1